## Vibrations of O/N=C/C=C(/NO)c1ccccn1, C8H9N3O2 (computed, isolated molecules, harmonic)

Vibrational wavenumbers, cm⁻¹: 52, 73, 91, 138, 149, 180, 247, 257, 306, 322, 364, 388, 409, 416, 448, 529, 579, 620, 634, 688, 763, 773, 813, 872, 885, 919, 973, 977, 988, 1011, 1018, 1056, 1069, 1117, 1157, 1168, 1202, 1247, 1275, 1288, 1318, 1365, 1396, 1446, 1469, 1499, 1513, 1615, 1638, 1645, 1699, 3140, 3180, 3196, 3213, 3214, 3219, 3501, 3826, 3844
Zero-point energy: 4.612 eV
Entropy at 298.15 K (vibrations below 60 cm^-1 counted as 60): 453.9 J/(mol K)
Rotational constants (GHz): 0.943, 0.565, 0.372